Computed reaction enthalpies from bond strengths (gas phase, 298.15 K, bond dissociation enthalpies in kcal/mol, ±0.5 kcal/mol)

O=C(O)CC(=S)CCc1ccccc1 + chloromethane, CCl -> propionic acid, CCC(=O)O + S=C(Cl)CCc1ccccc1
Broken: C-C in O=C(O)CC(=S)CCc1ccccc1 79.0, C-Cl in chloromethane, CCl 83.6
Formed: C-C in propionic acid, CCC(=O)O 86.7, C-Cl in S=C(Cl)CCc1ccccc1 79.2
ΔH = 162.6 - 165.9 = -3.3 kcal/mol

COc1cc(C(C)(C)C)n[nH]1 + hydrogen chloride, Cl -> COc1cc(C(C)(C)Cl)n[nH]1 + methane, C
Broken: C-C in COc1cc(C(C)(C)C)n[nH]1 77.1, Cl-H in hydrogen chloride, Cl 103.0
Formed: C-Cl in COc1cc(C(C)(C)Cl)n[nH]1 73.9, C-H in methane, C 104.7
ΔH = 180.1 - 178.6 = 1.5 kcal/mol

COC(=O)C(C)(C)CC(N)=O + water, O -> CC(C)(O)CC(N)=O + methyl formate, COC=O
Broken: C-C in COC(=O)C(C)(C)CC(N)=O 92.0, O-H in water, O 118.6
Formed: C-O in CC(C)(O)CC(N)=O 99.1, C-H in methyl formate, COC=O 99.4
ΔH = 210.6 - 198.5 = 12.1 kcal/mol

CC(C)c1ccon1 + hydrogen chloride, Cl -> CC(C)c1nocc1Cl + hydrogen, [H][H]
Broken: C-H in CC(C)c1ccon1 120.9, Cl-H in hydrogen chloride, Cl 103.0
Formed: C-Cl in CC(C)c1nocc1Cl 100.4, H-H in hydrogen, [H][H] 104.1
ΔH = 223.9 - 204.5 = 19.4 kcal/mol

C=CC=C(C(=O)CC(C)=O)c1ccccc1 + hydrogen sulfide, S -> CC(=O)CC(=O)S + C=CC=Cc1ccccc1
Broken: C-C in C=CC=C(C(=O)CC(C)=O)c1ccccc1 90.0, S-H in hydrogen sulfide, S 90.9
Formed: C-S in CC(=O)CC(=O)S 74.1, C-H in C=CC=Cc1ccccc1 105.5
ΔH = 180.9 - 179.6 = 1.3 kcal/mol